# Vibrations (calculated, gas phase, harmonic)

## O=C(O)[C@H]1N[C@@H](OC(F)(F)F)C[C@H]1F, C6H7F4NO3

Frequencies (harmonic, cm-1): 32, 36, 60, 88, 119, 158, 182, 243, 310, 320, 367, 425, 447, 476, 484, 559, 583, 614, 630, 658, 698, 708, 799, 856, 861, 874, 899, 958, 1002, 1012, 1036, 1098, 1117, 1170, 1174, 1209, 1240, 1265, 1290, 1303, 1323, 1328, 1349, 1377, 1386, 1416, 1431, 1469, 1487, 1829, 3037, 3080, 3114, 3125, 3164, 3562, 3773
Zero-point energy: 92.4 kcal/mol
Entropy at 298.15 K (vibrations below 60 cm^-1 counted as 60): 468.7 J/(mol K)
Rotational constants (GHz): 1.337, 0.415, 0.392

## O=C(O)[C@H]1N[C@@H](OC(F)(F)F)C[C@@H]1F, C6H7F4NO3

Frequencies (harmonic, cm-1): 24, 30, 50, 69, 93, 167, 186, 251, 308, 357, 364, 436, 457, 461, 494, 564, 590, 619, 633, 647, 665, 722, 734, 805, 879, 907, 954, 958, 1000, 1053, 1074, 1102, 1136, 1171, 1176, 1195, 1217, 1266, 1266, 1313, 1318, 1328, 1349, 1374, 1404, 1412, 1416, 1488, 1491, 1821, 3050, 3090, 3115, 3135, 3167, 3555, 3769
Zero-point energy: 92.5 kcal/mol
Entropy at 298.15 K (vibrations below 60 cm^-1 counted as 60): 471.7 J/(mol K)
Rotational constants (GHz): 1.076, 0.448, 0.378

## O=C(O)CCO[SiH2]c1ccncc1, C8H11NO3Si

Frequencies (harmonic, cm-1): 29, 38, 42, 59, 80, 150, 155, 175, 242, 290, 356, 370, 402, 460, 510, 530, 627, 648, 671, 676, 707, 736, 766, 780, 822, 828, 905, 913, 970, 979, 990, 1005, 1012, 1015, 1088, 1098, 1108, 1153, 1156, 1182, 1236, 1245, 1247, 1297, 1330, 1354, 1422, 1432, 1441, 1461, 1515, 1523, 1577, 1633, 1817, 2226, 2282, 3029, 3060, 3077, 3127, 3163, 3172, 3181, 3191, 3768
Zero-point energy: 115.1 kcal/mol
Entropy at 298.15 K (vibrations below 60 cm^-1 counted as 60): 484.9 J/(mol K)
Rotational constants (GHz): 1.281, 0.385, 0.317

## CC1=C[C@H]1[N+](=O)[O-], C4H5NO2

Frequencies (harmonic, cm-1): 51, 131, 137, 271, 331, 397, 497, 689, 711, 766, 805, 910, 974, 997, 1051, 1078, 1126, 1194, 1305, 1402, 1414, 1489, 1491, 1611, 1852, 3053, 3125, 3149, 3176, 3305
Zero-point energy: 55.0 kcal/mol
Entropy at 298.15 K (vibrations below 60 cm^-1 counted as 60): 349.0 J/(mol K)
Rotational constants (GHz): 5.522, 1.872, 1.776

## COCC(C)(C)c1ncc([C@H](O)[C@H]2CCNC[C@@H]3CCN[C@H]32)cn1, C18H30N4O2

Frequencies (harmonic, cm-1): 16, 20, 30, 50, 72, 92, 116, 122, 126, 153, 160, 170, 192, 220, 230, 234, 250, 256, 272, 278, 292, 314, 331, 336, 351, 357, 375, 408, 417, 432, 463, 477, 488, 509, 526, 585, 591, 606, 628, 657, 672, 728, 762, 771, 818, 823, 842, 848, 875, 896, 903, 927, 948, 948, 962, 963, 968, 988, 992, 997, 1026, 1033, 1034, 1046, 1053, 1058, 1061, 1094, 1107, 1117, 1124, 1137, 1162, 1176, 1181, 1185, 1190, 1197, 1214, 1221, 1225, 1242, 1242, 1251, 1260, 1270, 1275, 1286, 1292, 1308, 1315, 1318, 1329, 1339, 1353, 1359, 1364, 1380, 1390, 1391, 1395, 1405, 1408, 1414, 1420, 1427, 1432, 1449, 1472, 1478, 1480, 1488, 1490, 1492, 1497, 1499, 1500, 1505, 1507, 1510, 1518, 1519, 1525, 1527, 1594, 1637, 2964, 2966, 2972, 2981, 2991, 3008, 3008, 3022, 3029, 3030, 3030, 3037, 3041, 3047, 3061, 3073, 3080, 3100, 3106, 3110, 3119, 3120, 3130, 3138, 3148, 3150, 3179, 3503, 3546, 3564
Zero-point energy: 300.6 kcal/mol
Entropy at 298.15 K (vibrations below 60 cm^-1 counted as 60): 657.8 J/(mol K)
Rotational constants (GHz): 0.411, 0.145, 0.139

## COCC(C)(C)c1ncc([C@H](O)[C@H]2CCNC[C@@H]3CCN[C@@H]32)cn1, C18H30N4O2

Frequencies (harmonic, cm-1): 13, 22, 34, 52, 70, 79, 88, 99, 137, 146, 156, 181, 210, 223, 232, 242, 246, 261, 276, 276, 287, 317, 318, 333, 337, 352, 371, 388, 408, 414, 426, 476, 497, 534, 564, 605, 630, 656, 670, 675, 737, 750, 791, 800, 830, 835, 849, 851, 863, 877, 884, 912, 938, 957, 958, 963, 971, 975, 998, 1001, 1007, 1025, 1028, 1052, 1058, 1060, 1070, 1071, 1080, 1119, 1140, 1153, 1164, 1165, 1182, 1192, 1199, 1210, 1218, 1230, 1232, 1238, 1250, 1253, 1255, 1260, 1276, 1286, 1301, 1306, 1318, 1321, 1324, 1328, 1338, 1355, 1366, 1368, 1390, 1395, 1399, 1402, 1405, 1416, 1420, 1424, 1426, 1453, 1468, 1477, 1480, 1488, 1495, 1499, 1499, 1501, 1505, 1508, 1512, 1519, 1524, 1529, 1530, 1534, 1592, 1635, 2915, 2962, 2972, 2988, 2990, 2991, 3005, 3010, 3030, 3040, 3044, 3049, 3052, 3054, 3067, 3071, 3089, 3096, 3097, 3115, 3118, 3126, 3136, 3136, 3138, 3140, 3188, 3325, 3517, 3548
Zero-point energy: 300.6 kcal/mol
Entropy at 298.15 K (vibrations below 60 cm^-1 counted as 60): 663.0 J/(mol K)
Rotational constants (GHz): 0.610, 0.098, 0.094